Isomers of C11H10N4S, computed (isolated molecules, 298.15 K, machine-learned potential, ±3 kJ/mol):

| isomer | relative enthalpy (kJ/mol) |
| --- | --- |
| Nc1cc(S)cc(/N=C/c2ccnnc2)c1 | 0.0 |
| CSc1cnc(/N=C/c2ccccc2)nn1 | 7.9 |